Computed conformers of COC[C@@H]1CC[C@@H](c2cccs2)CC1 (isolated molecules, atoms numbered as in the SMILES, hydrogens last, ±0.1 kcal/mol)

conformer,shape,energy above the lowest (kcal/mol)
1,C1-O2-C3-C4 -179°; O2-C3-C4-C5 -176°; C6-C7-C8-C9 -118°; C3 on C4 equatorial; C8 on C7 equatorial,0.00
2,C1-O2-C3-C4 -180°; O2-C3-C4-C5 62°; C6-C7-C8-C9 -118°; C3 on C4 equatorial; C8 on C7 equatorial,0.20
3,C1-O2-C3-C4 -179°; O2-C3-C4-C5 -175°; C6-C7-C8-C9 63°; C3 on C4 equatorial; C8 on C7 equatorial,0.50
4,C1-O2-C3-C4 -180°; O2-C3-C4-C5 62°; C6-C7-C8-C9 76°; C3 on C4 equatorial; C8 on C7 equatorial,0.75
5,C1-O2-C3-C4 76°; O2-C3-C4-C5 179°; C6-C7-C8-C9 -119°; C3 on C4 equatorial; C8 on C7 equatorial,1.04